Isomers (calculated, gas phase, 298.15 K)

C10H17NO2 (±0.01 eV)

| isomer | ΔH relative to the lowest isomer listed (eV) |
| --- | --- |
| NC(=O)[C@@H]1OCC[C@H]2CCCC[C@@H]21 | 0.135 |
| NC(=O)[C@@H]1OCC[C@H]2CCCC[C@H]21 | 0.122 |
| NC(=O)[C@@H]1OCC[C@@H]2CCCC[C@@H]21 | 0.033 |
| NC(=O)[C@@H]1OCC[C@@H]2CCCC[C@H]21 | 0.000 |

C7H5NS (±0.018 eV)

| isomer | ΔH relative to the lowest isomer listed (eV) |
| --- | --- |
| C=Cc1cscc1C#N | 0.743 |
| N#Cc1cccc(S)c1 | 0.049 |
| N#Cc1ccc(S)cc1 | 0.024 |
| N#Cc1ccccc1S | 0.000 |

C6H9NO3 (±0.009 eV)

| isomer | ΔH relative to the lowest isomer listed (eV) |
| --- | --- |
| O=C(O)C/C=N\C[C@@H]1CO1 | 0.123 |
| O=C(O)C/C=N/C[C@@H]1CO1 | 0.000 |

C9H10N2O2Si (±0.01 eV)

| isomer | ΔH relative to the lowest isomer listed (eV) |
| --- | --- |
| O=[N+]([O-])c1ccc(/N=C\C=C/[SiH3])cc1 | 0.190 |
| O=[N+]([O-])c1ccc(/N=C\C=C\[SiH3])cc1 | 0.102 |
| O=[N+]([O-])c1ccc(/N=C/C=C\[SiH3])cc1 | 0.064 |
| O=[N+]([O-])c1ccc(/N=C/C=C/[SiH3])cc1 | 0.000 |

C18H29ClN2OS2 (±0.015 eV)

| isomer | ΔH relative to the lowest isomer listed (eV) |
| --- | --- |
| CSc1c(Cl)c[nH]c1[C@@H](SC)[C@H]1CC[C@@H](N(C)C)CC[C@H]1C(C)=O | 0.139 |
| CSc1c(Cl)c[nH]c1[C@@H](SC)[C@@H]1CC[C@H](N(C)C)CC[C@@H]1C(C)=O | 0.113 |
| CSc1c(Cl)c[nH]c1[C@@H](SC)[C@@H]1CC[C@@H](N(C)C)CC[C@@H]1C(C)=O | 0.091 |
| CSc1c(Cl)c[nH]c1[C@@H](SC)[C@@H]1CC[C@H](N(C)C)CC[C@H]1C(C)=O | 0.000 |

C15H20O2 (±0.012 eV)

| isomer | ΔH relative to the lowest isomer listed (eV) |
| --- | --- |
| COC(=O)[C@H]1CC[C@@H](c2ccc(C)cc2)CC1 | 0.017 |
| COC(=O)[C@H]1CC[C@H](c2ccc(C)cc2)CC1 | 0.000 |